Conformers of c1cc2c(nn1)[C@H]1CCN[C@H]1CO2, computed (gas phase, atoms numbered as in the SMILES, hydrogens last, machine-learned potential, ±0.004 eV)

conformer	shape	relative energy (eV)
1	differs in other angles	0.000
2	differs in other angles	0.016
3	differs in other angles	0.078